## Bond dissociation enthalpy by substituent (computed, isolated molecules, 298.15 K, ±2 kJ/mol)

substituent: molecule | product | bond dissociation enthalpy (kJ/mol)
cyclopropyl: N#Cc1ccc(C2CC2)o1 | N#Cc1c[c]c(C2CC2)o1 + [H] | 504
isopropyl: CC(C)c1ccc(C#N)o1 | CC(C)c1[c]cc(C#N)o1 + [H] | 504
aminomethyl: N#Cc1ccc(CN)o1 | N#Cc1c[c]c(CN)o1 + [H] | 504
ethynyl: C#Cc1ccc(C#N)o1 | C#Cc1[c]cc(C#N)o1 + [H] | 507
methoxy: COc1ccc(C#N)o1 | COc1[c]cc(C#N)o1 + [H] | 508
acetoxy: CC(=O)Oc1ccc(C#N)o1 | CC(=O)Oc1[c]cc(C#N)o1 + [H] | 509
methoxycarbonyl: COC(=O)c1ccc(C#N)o1 | COC(=O)c1[c]cc(C#N)o1 + [H] | 510
carboxy: N#Cc1ccc(C(=O)O)o1 | N#Cc1c[c]c(C(=O)O)o1 + [H] | 510
acetamido: CC(=O)Nc1ccc(C#N)o1 | CC(=O)Nc1[c]cc(C#N)o1 + [H] | 511
methylsulfonyl: CS(=O)(=O)c1ccc(C#N)o1 | CS(=O)(=O)c1[c]cc(C#N)o1 + [H] | 513
fluoro: N#Cc1ccc(F)o1 | N#Cc1c[c]c(F)o1 + [H] | 513
nitro: N#Cc1ccc([N+](=O)[O-])o1 | N#Cc1c[c]c([N+](=O)[O-])o1 + [H] | 514